**Calculated reaction enthalpies from bond strengths (isolated molecules, 298.15 K, bond dissociation enthalpies in kJ/mol, ±2 kJ/mol)**

C=CCC(=O)C=O + methane (C) -> C=CCC(=O)C(C)=O + hydrogen ([H][H])
Broken: C-H in C=CCC(=O)C=O 369.4, C-H in methane (C) 438.0
Formed: C-C in C=CCC(=O)C(C)=O 353.4, H-H in hydrogen ([H][H]) 435.4
ΔH = 807.4 - 788.8 = 18.6 kJ/mol

CC#CC(=O)C(=O)OC + hydrogen peroxide (OO) -> CC#CO + COC(=O)C(=O)O
Broken: C-C in CC#CC(=O)C(=O)OC 483.1, O-O in hydrogen peroxide (OO) 209.5
Formed: C-O in CC#CO 504.0, C-O in COC(=O)C(=O)O 452.4
ΔH = 692.6 - 956.4 = -263.8 kJ/mol

CC#CC(=O)C=O + ammonia (N) -> CC#CC(N)=O + formaldehyde (C=O)
Broken: C-C in CC#CC(=O)C=O 293.8, N-H in ammonia (N) 448.6
Formed: C-N in CC#CC(N)=O 404.7, C-H in formaldehyde (C=O) 368.5
ΔH = 742.4 - 773.2 = -30.8 kJ/mol

CC(=O)C(=O)C(=O)F + hydrogen sulfide (S) -> methanethiol (CS) + O=CC(=O)C(=O)F
Broken: C-C in CC(=O)C(=O)C(=O)F 325.7, S-H in hydrogen sulfide (S) 380.5
Formed: C-S in methanethiol (CS) 311.1, C-H in O=CC(=O)C(=O)F 335.1
ΔH = 706.2 - 646.2 = 60.0 kJ/mol